**Computed tautomeric equilibria (gas phase, 298.15 K, ±0.3 kcal/mol)**

| tautomer A | tautomer B | ΔH (A to B) (kcal/mol) | ΔG (A to B) (kcal/mol) | B at equilibrium (%) |
| --- | --- | --- | --- | --- |
| CC(O)=CCC#N | C=C(O)CCC#N | 0.6 | 0.3 | 37 |
| CC(=O)CCC#N | C=C(O)CCC#N | 11.9 | 12.8 | <1 |
| CC(=O)CCCO | C=C(O)CCCO | 12.2 | 13.3 | <1 |
| CC(O)=CCCO | C=C(O)CCCO | 3.1 | 3.7 | <1 |
| CC(=O)CCCl | C=C(O)CCCl | 11.6 | 12.7 | <1 |
| CC(O)=CCCl | C=C(O)CCCl | 2.1 | 2.1 | 3 |
| CC(=O)CCO | C=C(O)CCO | 12.7 | 13.4 | <1 |
| CC(O)=CCO | C=C(O)CCO | 2.5 | 2.6 | 1 |